# Electron affinities of radicals (computed, isolated molecules, 298.15 K, from a machine-learned potential, ±1.8 kJ/mol)

radical	anion	electron affinity (kJ/mol)
ClC1=NN=C[N]1	Clc1nnc[n-]1	354.1
ClC1=NN=N[N]1	Clc1nnn[n-]1	417.0